# Conformers (calculated, isolated molecules, atoms numbered as in the SMILES, hydrogens last, machine-learned potential, ±0.4 kJ/mol)

## O=S(=O)(NCF)c1cccc(C(F)(F)F)c1

conformer: shape, relative energy (kJ/mol)
1: O1-S2-N4-C5 -171°; S2-N4-C5-F6 -80°; O1-S2-C7-C8 157°; C10-C11-C12-F13 -87°, 0.0
2: O1-S2-N4-C5 38°; S2-N4-C5-F6 79°; O1-S2-C7-C8 -25°; C10-C11-C12-F13 -99°, 0.1
3: O1-S2-N4-C5 -40°; S2-N4-C5-F6 -79°; O1-S2-C7-C8 -158°; C10-C11-C12-F13 -156°, 0.4
4: O1-S2-N4-C5 40°; S2-N4-C5-F6 79°; O1-S2-C7-C8 155°; C10-C11-C12-F13 -94°, 0.5

## O=S(=O)(NCF)c1cccc(C2CC2)c1

1: O1-S2-N4-C5 -167°; S2-N4-C5-F6 -80°; O1-S2-C7-C8 -15°; C10-C11-C12-C13 -146°, 0.0
2: O1-S2-N4-C5 -37°; S2-N4-C5-F6 -81°; O1-S2-C7-C8 -151°; C10-C11-C12-C13 -63°, 0.0
3: O1-S2-N4-C5 -40°; S2-N4-C5-F6 -80°; O1-S2-C7-C8 23°; C10-C11-C12-C13 -60°, 1.5
4: O1-S2-N4-C5 40°; S2-N4-C5-F6 81°; O1-S2-C7-C8 -24°; C10-C11-C12-C13 -60°, 1.9
5: O1-S2-N4-C5 -123°; S2-N4-C5-F6 79°; O1-S2-C7-C8 -8°; C10-C11-C12-C13 -57°, 11.2

## O=S(=O)(NCF)c1cccc(CO)c1

1: O1-S2-N4-C5 169°; S2-N4-C5-F6 80°; O1-S2-C7-C8 18°; C10-C11-C12-O13 151°; C11-C12-O13-H23 -58°, 0.0
2: O1-S2-N4-C5 169°; S2-N4-C5-F6 80°; O1-S2-C7-C8 17°; C10-C11-C12-O13 66°; C11-C12-O13-H23 57°, 0.1
3: O1-S2-N4-C5 -37°; S2-N4-C5-F6 -80°; O1-S2-C7-C8 -152°; C10-C11-C12-O13 46°; C11-C12-O13-H23 62°, 0.2
4: O1-S2-N4-C5 -169°; S2-N4-C5-F6 -80°; O1-S2-C7-C8 161°; C10-C11-C12-O13 8°; C11-C12-O13-H23 -177°, 3.3

## O=S(=O)(NCF)c1cccc(S)c1

1: O1-S2-N4-C5 -170°; S2-N4-C5-F6 -79°; O1-S2-C7-C8 -22°; C10-C11-S12-H20 -175°, 0.0
2: O1-S2-N4-C5 -170°; S2-N4-C5-F6 -80°; O1-S2-C7-C8 158°; C10-C11-S12-H20 1°, 1.0
3: O1-S2-N4-C5 -171°; S2-N4-C5-F6 -79°; O1-S2-C7-C8 -24°; C10-C11-S12-H20 5°, 1.1

## O=S(=O)(NCF)c1ccccc1

1: O1-S2-N4-C5 38°; S2-N4-C5-F6 80°; O1-S2-C7-C8 -24°, 0.0
2: O1-S2-N4-C5 6°; S2-N4-C5-F6 -82°; O1-S2-C7-C8 -23°, 9.0
3: O1-S2-N4-C5 10°; S2-N4-C5-F6 -81°; O1-S2-C7-C8 162°, 9.0

## O=S(=O)(NCO)c1cccc(O)c1

1: O1-S2-N4-C5 155°; S2-N4-C5-O6 -73°; N4-C5-O6-H17 64°; O1-S2-C7-C8 -148°; C10-C11-O12-H21 179°; hydrogen bond O6-H···O3 2.17 Å, 0.0
2: O1-S2-N4-C5 156°; S2-N4-C5-O6 -73°; N4-C5-O6-H17 64°; O1-S2-C7-C8 -143°; C10-C11-O12-H21 179°; hydrogen bond O6-H···O3 2.16 Å, 0.0
3: O1-S2-N4-C5 -24°; S2-N4-C5-O6 73°; N4-C5-O6-H17 -63°; O1-S2-C7-C8 -170°; C10-C11-O12-H21 180°; hydrogen bond O6-H···O1 2.15 Å, 0.5
4: O1-S2-N4-C5 -23°; S2-N4-C5-O6 73°; N4-C5-O6-H17 -64°; O1-S2-C7-C8 -168°; C10-C11-O12-H21 0°; hydrogen bond O6-H···O1 2.17 Å, 1.9